# Conformers of CSCNC(=O)NCBr (computed, isolated molecules, atoms numbered as in the SMILES, hydrogens last, machine-learned potential, ±0.4 kJ/mol)

| conformer | shape | relative energy (kJ/mol) |
| --- | --- | --- |
| 1 | C1-S2-C3-N4 -66°; S2-C3-N4-C5 98°; C3-N4-C5-O6 13°; N4-C5-N7-C8 163°; C5-N7-C8-Br9 -80° | 0.00 |
| 2 | C1-S2-C3-N4 62°; S2-C3-N4-C5 -102°; C3-N4-C5-O6 -9°; N4-C5-N7-C8 -5°; C5-N7-C8-Br9 -72° | 1.58 |
| 3 | C1-S2-C3-N4 -67°; S2-C3-N4-C5 110°; C3-N4-C5-O6 3°; N4-C5-N7-C8 2°; C5-N7-C8-Br9 -73° | 5.99 |